# Tautomers (calculated, gas phase, 298.15 K, ±0.02 eV)

| tautomer A | tautomer B | ΔH (A to B) (eV) | ΔG (A to B) (eV) | B at equilibrium (%) |
| --- | --- | --- | --- | --- |
| COCOC(=O)NCC(C)(C)C | COCOC(O)=NCC(C)(C)C | 0.859 | 0.864 | <1 |